Reaction enthalpies from bond strengths (computed, gas phase, 298.15 K, bond dissociation enthalpies in kcal/mol, from a machine-learned potential, ±0.5 kcal/mol):

c1cc2nsnc2nn1 + ClCl (chlorine) → Clc1cnnc2nsnc12 + Cl (hydrogen chloride)
Broken: C-H in c1cc2nsnc2nn1 112.5, Cl-Cl in ClCl (chlorine) 57.8
Formed: C-Cl in Clc1cnnc2nsnc12 94.2, H-Cl in Cl (hydrogen chloride) 103.0
ΔH = 170.3 - 197.2 = -26.9 kcal/mol